Geometry, computed (gas phase, Å, at the energy minimum)

24
C11H9N3O
C -0.9247 2.4678 1.6887
H 3.4761 -2.2080 -2.8892
N 1.4834 0.8892 -1.4251
C -1.8790 1.6494 2.3029
N 1.4585 -4.5987 -2.5203
C 2.3952 -2.2103 -3.0313
H -0.8406 3.5043 1.9884
N -2.7513 2.1719 3.2521
C -1.9794 0.3174 1.8985
H 2.2041 -1.9648 -4.0763
C 0.8276 -1.2612 -1.1683
O 2.1711 0.0687 -2.3223
C -0.1878 0.6306 0.3010
H 0.6441 2.6056 0.2409
C -1.1427 -0.1814 0.9115
H -2.7190 -0.3269 2.3552
C 0.6897 0.0967 -0.7423
H -3.1422 1.4965 3.8864
C 1.7583 -1.1946 -2.1436
H 0.3296 -2.1410 -0.8048
C 1.8792 -3.5485 -2.7538
H -2.4132 2.9876 3.7332
C -0.0924 1.9656 0.7049
H -1.2445 -1.2159 0.6138
SMILES: N#CCc1cc(-c2ccc(N)cc2)no1

15
C6H4N2O3
O -0.8130 0.4363 -3.3465
H 0.0734 2.8957 -1.8778
C -0.1375 -0.6220 -0.6182
C 0.3038 -0.4790 0.6526
C 0.5058 -1.4314 1.7810
O -0.2546 2.4904 -2.6924
N -1.1919 -1.0286 3.7361
C -0.4430 -1.2041 2.8744
H -0.4720 -1.5066 -1.1265
H 1.5185 -1.3332 2.1714
C -0.4160 1.1778 -2.4945
N 0.3835 1.5458 -0.2403
C -0.0630 0.6971 -1.1305
H 0.3842 -2.4479 1.4134
O 0.6219 0.8098 0.8978
SMILES: N#CCc1cc(C(=O)O)no1

18
C7H6N2O3
O -2.4842 0.6820 -0.6849
C 2.8839 0.7383 -0.5917
H 0.1065 1.3052 0.5524
H -4.5611 -0.0095 -0.0457
C -0.3004 -0.8860 0.1952
H -1.9457 -2.2005 0.4409
C -1.6874 -1.1654 0.6573
C 0.4313 0.3349 0.2254
O -3.9570 -0.6330 0.3773
C 1.6290 -0.0110 -0.2951
C 2.7932 2.1234 -0.1365
H 3.7309 0.2568 -0.1027
O 1.6481 -1.3148 -0.6182
H 3.0791 0.7286 -1.6645
N 0.4087 -1.8663 -0.3014
C -2.7128 -0.2593 0.0244
N 2.7053 3.2154 0.2294
H -1.7673 -1.0386 1.7385
SMILES: N#CCc1cc(CC(=O)O)no1